Calculated geometry (gas phase, Å, at the energy minimum)

27
C13H10O4
C 0.8836 1.6818 -2.2401
C 1.9075 2.0650 -1.4220
C -0.0420 0.2547 -0.4671
C -0.1056 0.7701 -1.7908
H -2.4044 -2.1982 3.3642
C -1.0871 -1.2190 1.3316
C 1.9810 1.5438 -0.1101
H -0.9129 -3.1239 3.1342
O -1.7679 -2.3762 1.3959
C -1.1510 0.3683 -2.6562
C -2.0377 -1.0571 -0.9363
C 3.1179 1.9829 0.7358
H 0.8127 2.0646 -3.2494
C -1.8938 -2.9084 2.7193
H 3.8865 1.7901 2.4163
C -2.0967 -0.5292 -2.2400
H -2.7839 -1.7655 -0.6112
H -2.8917 -0.8360 -2.9041
O -0.5972 -0.7002 2.3051
H -2.4739 -3.8173 2.6110
H -1.1845 0.7829 -3.6550
C -1.0492 -0.6756 -0.0559
H 2.6702 2.7555 -1.7502
O 3.1122 1.4323 1.9650
H 1.1007 0.2949 1.3703
C 1.0339 0.6659 0.3621
O 3.9735 2.7539 0.3774
SMILES: COC(=O)c1cccc2ccc(C(=O)O)cc12